Conformers, calculated (isolated molecules, atoms numbered as in the SMILES, hydrogens last, ±0.4 kJ/mol)

C=C/C=C(/CN)C(=O)OC(C)=O

conformer,shape,ΔE (kJ/mol)
1,C1-C2-C3-C4 -180°; C3-C4-C5-N6 113°; C4-C5-N6-H19 66°; C3-C4-C7-O8 -10°; C4-C7-O9-C10 -173°,0.00
2,C1-C2-C3-C4 -180°; C3-C4-C5-N6 103°; C4-C5-N6-H19 -57°; C3-C4-C7-O8 30°; C4-C7-O9-C10 77°,2.60
3,C1-C2-C3-C4 -178°; C3-C4-C5-N6 118°; C4-C5-N6-H19 168°; C3-C4-C7-O8 137°; C4-C7-O9-C10 -166°,4.65
4,C1-C2-C3-C4 -179°; C3-C4-C5-N6 -6°; C4-C5-N6-H19 166°; C3-C4-C7-O8 -177°; C4-C7-O9-C10 168°,5.51
5,C1-C2-C3-C4 -180°; C3-C4-C5-N6 6°; C4-C5-N6-H19 73°; C3-C4-C7-O8 -8°; C4-C7-O9-C10 -153°,5.65

C=C/C=C(\CN)C(=O)S(C)(=O)=O

conformer,shape,ΔE (kJ/mol)
1,C1-C2-C3-C4 180°; C3-C4-C5-N6 -106°; C4-C5-N6-H19 53°; C3-C4-C7-O8 178°; C4-C7-S9-C10 -178°,0.00
2,C1-C2-C3-C4 -178°; C3-C4-C5-N6 89°; C4-C5-N6-H19 -49°; C3-C4-C7-O8 0°; C4-C7-S9-C10 176°; hydrogen bond N6-H···O12 2.27 Å,4.12
3,C1-C2-C3-C4 -177°; C3-C4-C5-N6 -75°; C4-C5-N6-H19 176°; C3-C4-C7-O8 -11°; C4-C7-S9-C10 -168°,4.16
4,C1-C2-C3-C4 38°; C3-C4-C5-N6 -103°; C4-C5-N6-H19 -69°; C3-C4-C7-O8 179°; C4-C7-S9-C10 -179°,15.07
5,C1-C2-C3-C4 178°; C3-C4-C5-N6 137°; C4-C5-N6-H19 160°; C3-C4-C7-O8 -41°; C4-C7-S9-C10 130°,17.43

C=C/C=C(/CN)C(=O)c1ccccc1

conformer,shape,ΔE (kJ/mol)
1,C1-C2-C3-C4 180°; C3-C4-C5-N6 128°; C4-C5-N6-H21 -52°; C3-C4-C7-O8 130°; C4-C7-C9-C10 -17°,0.00
2,C1-C2-C3-C4 179°; C3-C4-C5-N6 -4°; C4-C5-N6-H21 171°; C3-C4-C7-O8 125°; C4-C7-C9-C10 -14°,2.00
3,C1-C2-C3-C4 179°; C3-C4-C5-N6 10°; C4-C5-N6-H21 75°; C3-C4-C7-O8 128°; C4-C7-C9-C10 167°,3.23
4,C1-C2-C3-C4 178°; C3-C4-C5-N6 -121°; C4-C5-N6-H21 -69°; C3-C4-C7-O8 56°; C4-C7-C9-C10 25°,3.70
5,C1-C2-C3-C4 -178°; C3-C4-C5-N6 128°; C4-C5-N6-H21 -66°; C3-C4-C7-O8 -54°; C4-C7-C9-C10 154°,4.20

C=C/C=C(\CN)C(=O)c1ccccc1

conformer,shape,ΔE (kJ/mol)
1,C1-C2-C3-C4 -178°; C3-C4-C5-N6 93°; C4-C5-N6-H21 61°; C3-C4-C7-O8 -151°; C4-C7-C9-C10 36°,0.00
2,C1-C2-C3-C4 -178°; C3-C4-C5-N6 -123°; C4-C5-N6-H21 -64°; C3-C4-C7-O8 -154°; C4-C7-C9-C10 39°,1.16
3,C1-C2-C3-C4 180°; C3-C4-C5-N6 100°; C4-C5-N6-H21 170°; C3-C4-C7-O8 145°; C4-C7-C9-C10 150°,6.47
4,C1-C2-C3-C4 176°; C3-C4-C5-N6 72°; C4-C5-N6-H21 175°; C3-C4-C7-O8 153°; C4-C7-C9-C10 -38°,6.70
5,C1-C2-C3-C4 -36°; C3-C4-C5-N6 91°; C4-C5-N6-H21 177°; C3-C4-C7-O8 -148°; C4-C7-C9-C10 36°,10.81

C=C/C=C(/CO)C(=O)C(C)C

conformer,shape,ΔE (kJ/mol)
1,C1-C2-C3-C4 178°; C3-C4-C5-O6 -125°; C4-C5-O6-H18 56°; C3-C4-C7-O8 34°; C4-C7-C9-C10 -169°,0.00
2,C1-C2-C3-C4 -178°; C3-C4-C5-O6 105°; C4-C5-O6-H18 55°; C3-C4-C7-O8 -141°; C4-C7-C9-C10 -131°; hydrogen bond O6-H···O8 2.08 Å,1.64
3,C1-C2-C3-C4 178°; C3-C4-C5-O6 -103°; C4-C5-O6-H18 -54°; C3-C4-C7-O8 138°; C4-C7-C9-C10 140°; hydrogen bond O6-H···O8 2.09 Å,1.81
4,C1-C2-C3-C4 -178°; C3-C4-C5-O6 125°; C4-C5-O6-H18 -55°; C3-C4-C7-O8 -40°; C4-C7-C9-C10 -126°,4.63
5,C1-C2-C3-C4 40°; C3-C4-C5-O6 106°; C4-C5-O6-H18 51°; C3-C4-C7-O8 -133°; C4-C7-C9-C10 -152°; hydrogen bond O6-H···O8 2.07 Å,8.55

C=C/C=C(\CO)C(=O)C(C)C

conformer,shape,ΔE (kJ/mol)
1,C1-C2-C3-C4 179°; C3-C4-C5-O6 117°; C4-C5-O6-H18 65°; C3-C4-C7-O8 -177°; C4-C7-C9-C10 156°; hydrogen bond O6-H···O8 2.12 Å,0.00
2,C1-C2-C3-C4 -39°; C3-C4-C5-O6 98°; C4-C5-O6-H18 66°; C3-C4-C7-O8 -161°; C4-C7-C9-C10 -165°,11.27
3,C1-C2-C3-C4 -179°; C3-C4-C5-O6 -116°; C4-C5-O6-H18 55°; C3-C4-C7-O8 18°; C4-C7-C9-C10 76°,11.50